A distorted molecule: calculated positions (Å) and forces (kcal/mol/Å, ±0.2); atoms in the order of the SMILES, hydrogens last

O=CN(C(=O)O)[N+](=O)[O-]

Energy above the relaxed shape: 21.0 kcal/mol

atom x y z Fx Fy Fz
O1 0.082 -0.105 -2.158 -1.2 -37.4 0.5
C2 0.161 -0.776 -1.145 -14.1 136.0 -0.6
N3 -0.045 -0.094 0.096 4.8 -29.5 49.8
C4 -0.280 1.296 0.483 5.8 -4.8 -132.2
O5 -0.172 1.771 1.540 -5.0 3.6 18.9
O6 -0.489 1.922 -0.744 -6.9 52.8 104.2
N7 0.078 -0.938 1.259 76.1 -82.8 -48.0
O8 -0.761 -0.879 2.068 -31.3 13.2 39.1
O9 1.023 -1.828 1.199 -51.0 62.1 0.0
H10 0.475 -1.727 -1.001 16.7 -73.6 3.2
H11 -0.441 1.355 -1.481 6.0 -39.5 -35.0

Bond to hydrogen, length, relaxed length, force on H away from its neighbour:
C2–H10 1.012 1.091 74.8
O6–H11 0.931 0.982 52.1